# Geometry and vibrations, computed (isolated molecules, Å, at the energy minimum)

## C=Cc1cc(CC)c(Cl)c(C(C)C)c1F, C13H16ClF

31
C=Cc1cc(CC)c(Cl)c(C(C)C)c1F C13H16ClF
C 3.989 0.197 1.173
C 2.756 0.685 1.341
C 1.567 0.232 0.611
C 1.493 -0.999 -0.042
C 0.366 -1.405 -0.742
C 0.335 -2.764 -1.385
C -0.371 -3.800 -0.513
C -0.729 -0.531 -0.774
Cl -2.142 -1.040 -1.653
C -0.732 0.715 -0.138
C -1.907 1.667 -0.174
C -2.488 1.909 1.220
C -1.556 2.979 -0.877
C 0.439 1.039 0.543
F 0.493 2.232 1.172
H 4.209 -0.576 0.450
H 4.814 0.579 1.754
H 2.600 1.486 2.051
H 2.338 -1.673 0.011
H -0.157 -2.703 -2.355
H 1.363 -3.079 -1.566
H -1.401 -3.506 -0.319
H 0.137 -3.902 0.446
H -0.380 -4.774 -1.000
H -2.681 1.183 -0.766
H -2.768 0.968 1.693
H -1.777 2.419 1.865
H -3.381 2.528 1.142
H -1.172 2.792 -1.879
H -2.449 3.597 -0.966
H -0.808 3.541 -0.322

Harmonic vibrations (cm^-1): 50, 52, 63, 88, 106, 130, 165, 197, 203, 219, 231, 240, 251, 266, 310, 338, 343, 373, 414, 427, 466, 492, 536, 559, 612, 654, 688, 720, 786, 798, 818, 869, 903, 931, 938, 948, 968, 977, 1021, 1025, 1081, 1094, 1097, 1120, 1147, 1192, 1216, 1252, 1274, 1304, 1327, 1338, 1360, 1364, 1385, 1403, 1412, 1422, 1450, 1458, 1486, 1495, 1497, 1505, 1506, 1513, 1515, 1523, 1618, 1644, 1682, 3040, 3040, 3042, 3055, 3098, 3100, 3111, 3114, 3119, 3127, 3133, 3140, 3154, 3182, 3190, 3246
Zero-point energy: 674 kJ/mol
Entropy at 298.15 K (vibrations below 60 cm^-1 counted as 60): 530.4 J/(mol K)
Rotational constants (GHz): 0.556, 0.524, 0.296

## O[C@@H](Br)CCC(F)F, C4H7BrF2O

15
O[C@@H](Br)CCC(F)F C4H7BrF2O
O 2.062 -0.804 -0.570
C 1.483 -0.586 0.665
Br 2.204 1.079 1.487
C -0.013 -0.489 0.508
C -0.441 0.573 -0.493
C -1.934 0.629 -0.654
F -2.534 0.873 0.545
F -2.415 -0.568 -1.094
H 3.008 -0.929 -0.456
H 1.765 -1.338 1.397
H -0.357 -1.470 0.174
H -0.455 -0.295 1.484
H -0.103 1.558 -0.172
H -0.004 0.373 -1.471
H -2.267 1.395 -1.351

Harmonic vibrations (cm^-1): 32, 72, 127, 172, 179, 296, 308, 384, 411, 500, 544, 647, 733, 786, 890, 966, 994, 1073, 1098, 1155, 1172, 1218, 1240, 1281, 1335, 1349, 1405, 1418, 1434, 1444, 1481, 1494, 3057, 3072, 3104, 3106, 3117, 3132, 3832
Zero-point energy: 299 kJ/mol
Entropy at 298.15 K (vibrations below 60 cm^-1 counted as 60): 401.4 J/(mol K)
Rotational constants (GHz): 2.651, 0.589, 0.514